Computed conformers (isolated molecules, atoms numbered as in the SMILES, hydrogens last, from a machine-learned potential, ±0.1 kcal/mol)

O=[N+]([O-])C[C@@H]1CN[C@@H]2c3snnc3OC[C@@H]2C1:

conformer: shape, relative energy (kcal/mol)
1: O1-N2-C4-C5 68°; N2-C4-C5-C6 -174°, 0.00
2: O1-N2-C4-C5 108°; N2-C4-C5-C6 -58°, 0.09
3: O1-N2-C4-C5 90°; N2-C4-C5-C6 71°, 0.46
4: O1-N2-C4-C5 116°; N2-C4-C5-C6 -64°, 0.54
5: O1-N2-C4-C5 116°; N2-C4-C5-C6 72°; hydrogen bond N7-H···O3 2.29 Å, 0.64

O=[N+]([O-])C[C@@H]1CN[C@@H]2c3snnc3OC[C@H]2C1:

1: O1-N2-C4-C5 74°; N2-C4-C5-C6 177°; C4 on C5 axial; C9 on C8 equatorial; C15 on C16 equatorial, 0.00
2: O1-N2-C4-C5 -72°; N2-C4-C5-C6 -57°; C4 on C5 axial; C9 on C8 equatorial; C15 on C16 equatorial, 0.52
3: O1-N2-C4-C5 98°; N2-C4-C5-C6 71°; C4 on C5 axial; C9 on C8 equatorial; C15 on C16 equatorial; hydrogen bond N7-H···O3 2.24 Å, 1.58
4: O1-N2-C4-C5 -93°; N2-C4-C5-C6 49°; C4 on C5 axial; C9 on C8 equatorial; C15 on C16 equatorial, 3.99
5: O1-N2-C4-C5 91°; N2-C4-C5-C6 59°, 5.96

O=[N+]([O-])C[C@@H]1CN[C@H]2c3snnc3OC[C@H]2C1:

1: O1-N2-C4-C5 -76°; N2-C4-C5-C6 -53°; C4 on C5 axial; C9 on C8 axial; C15 on C16 equatorial, 0.00
2: O1-N2-C4-C5 74°; N2-C4-C5-C6 175°; C4 on C5 axial; C9 on C8 axial; C15 on C16 equatorial, 0.07
3: O1-N2-C4-C5 106°; N2-C4-C5-C6 -61°; C4 on C5 equatorial; C9 on C8 equatorial; C15 on C16 axial, 0.19
4: O1-N2-C4-C5 95°; N2-C4-C5-C6 72°; C4 on C5 axial; C9 on C8 axial; C15 on C16 equatorial; hydrogen bond N7-H···O3 2.20 Å, 0.64
5: O1-N2-C4-C5 91°; N2-C4-C5-C6 63°; C4 on C5 equatorial; C9 on C8 equatorial; C15 on C16 axial, 1.38